## Vibrations, calculated (gas phase, harmonic)

### NCc1ccc(Cc2ccccc2)c(O)c1, C14H15NO

Vibrational wavenumbers, cm⁻¹: 30, 32, 40, 57, 102, 180, 202, 226, 251, 295, 308, 331, 364, 400, 412, 456, 472, 489, 524, 568, 606, 626, 657, 710, 739, 740, 747, 802, 822, 844, 864, 882, 895, 909, 916, 949, 962, 991, 992, 1009, 1018, 1050, 1097, 1100, 1127, 1153, 1174, 1176, 1197, 1199, 1201, 1224, 1260, 1288, 1314, 1334, 1344, 1357, 1370, 1371, 1394, 1474, 1485, 1492, 1499, 1531, 1544, 1624, 1632, 1651, 1666, 1674, 3029, 3054, 3075, 3102, 3164, 3167, 3176, 3178, 3182, 3188, 3197, 3209, 3490, 3573, 3772
Zero-point energy: 7.066 eV
Entropy at 298.15 K (vibrations below 60 cm^-1 counted as 60): 499.1 J/(mol K)
Rotational constants (GHz): 1.470, 0.249, 0.245

### C=CCNC(=S)NSC, C5H10N2S2

Vibrational wavenumbers, cm⁻¹: 34, 46, 67, 90, 118, 167, 219, 252, 303, 359, 374, 427, 524, 550, 578, 645, 680, 708, 780, 873, 923, 945, 967, 977, 979, 1028, 1105, 1175, 1217, 1307, 1311, 1319, 1349, 1380, 1455, 1465, 1469, 1487, 1493, 1575, 1694, 3044, 3062, 3118, 3139, 3142, 3150, 3168, 3236, 3554, 3604
Zero-point energy: 4.131 eV
Entropy at 298.15 K (vibrations below 60 cm^-1 counted as 60): 445.2 J/(mol K)
Rotational constants (GHz): 1.358, 0.770, 0.559

### CC[C@@H]1CC[C@@H](C)[C@@H](NC(=O)Nc2noc(P(C)C)n2)C1, C14H25N4O2P

Vibrational wavenumbers, cm⁻¹: 13, 24, 32, 36, 55, 70, 73, 90, 103, 133, 150, 181, 188, 192, 214, 222, 228, 237, 246, 264, 277, 302, 318, 346, 350, 368, 395, 402, 434, 452, 489, 523, 535, 581, 620, 651, 680, 685, 688, 738, 752, 766, 773, 793, 822, 835, 840, 882, 894, 912, 918, 930, 937, 956, 975, 990, 998, 1008, 1023, 1030, 1050, 1052, 1078, 1091, 1115, 1130, 1142, 1167, 1196, 1232, 1245, 1257, 1272, 1292, 1301, 1310, 1322, 1335, 1337, 1341, 1350, 1362, 1374, 1384, 1389, 1395, 1410, 1412, 1417, 1419, 1441, 1463, 1465, 1475, 1478, 1479, 1492, 1495, 1498, 1501, 1508, 1509, 1515, 1544, 1610, 1638, 1775, 2974, 3000, 3006, 3012, 3017, 3023, 3033, 3033, 3037, 3042, 3058, 3066, 3071, 3077, 3095, 3105, 3105, 3118, 3118, 3130, 3132, 3137, 3143, 3545, 3638
Zero-point energy: 10.688 eV
Entropy at 298.15 K (vibrations below 60 cm^-1 counted as 60): 663.6 J/(mol K)
Rotational constants (GHz): 0.322, 0.217, 0.154

### CC[C@@H]1CC[C@H](C)[C@@H](NC(=O)Nc2noc(P(C)C)n2)C1, C14H25N4O2P

Vibrational wavenumbers, cm⁻¹: 14, 20, 35, 39, 57, 76, 78, 89, 97, 131, 153, 187, 194, 198, 213, 218, 232, 240, 255, 259, 274, 281, 327, 348, 359, 368, 394, 417, 430, 483, 491, 534, 540, 554, 580, 682, 686, 689, 713, 738, 755, 775, 779, 789, 801, 835, 836, 881, 892, 895, 922, 923, 930, 966, 976, 981, 991, 1008, 1023, 1024, 1046, 1048, 1059, 1077, 1121, 1131, 1136, 1185, 1191, 1212, 1236, 1243, 1292, 1294, 1307, 1312, 1322, 1336, 1338, 1348, 1356, 1376, 1384, 1385, 1388, 1399, 1414, 1415, 1418, 1426, 1440, 1464, 1465, 1476, 1479, 1484, 1489, 1492, 1502, 1510, 1512, 1514, 1516, 1543, 1595, 1637, 1770, 2990, 3017, 3020, 3027, 3034, 3037, 3037, 3040, 3043, 3052, 3054, 3065, 3067, 3075, 3087, 3110, 3113, 3116, 3119, 3128, 3131, 3139, 3142, 3555, 3638
Zero-point energy: 10.698 eV
Entropy at 298.15 K (vibrations below 60 cm^-1 counted as 60): 662.2 J/(mol K)
Rotational constants (GHz): 0.361, 0.193, 0.140

### C[N+](C)([O-])CCc1ccncc1, C9H14N2O

Vibrational wavenumbers, cm⁻¹: 32, 35, 78, 131, 204, 246, 251, 293, 330, 380, 384, 387, 438, 487, 519, 544, 606, 678, 753, 788, 797, 821, 871, 890, 940, 964, 981, 982, 1005, 1008, 1053, 1075, 1091, 1109, 1122, 1170, 1223, 1236, 1242, 1251, 1272, 1285, 1328, 1347, 1372, 1408, 1421, 1447, 1454, 1467, 1484, 1490, 1496, 1510, 1517, 1532, 1611, 1650, 3046, 3049, 3056, 3058, 3112, 3132, 3156, 3162, 3168, 3171, 3186, 3188, 3190, 3195
Zero-point energy: 6.097 eV
Entropy at 298.15 K (vibrations below 60 cm^-1 counted as 60): 441.4 J/(mol K)
Rotational constants (GHz): 2.518, 0.419, 0.396

### O=C(CB(O)O)NCOC(F)(F)F, C4H7BF3NO4

Vibrational wavenumbers, cm⁻¹: 20, 34, 49, 65, 97, 118, 172, 229, 301, 326, 347, 417, 430, 448, 500, 507, 550, 603, 609, 636, 653, 694, 731, 789, 815, 850, 886, 920, 1035, 1046, 1106, 1124, 1137, 1156, 1179, 1192, 1257, 1319, 1338, 1355, 1392, 1442, 1452, 1469, 1503, 1556, 1735, 3038, 3110, 3112, 3198, 3657, 3669, 3852
Zero-point energy: 3.796 eV
Entropy at 298.15 K (vibrations below 60 cm^-1 counted as 60): 478.8 J/(mol K)
Rotational constants (GHz): 1.641, 0.319, 0.305